## Acidities, calculated (isolated molecules, 298.15 K, from a machine-learned potential, ±1.8 kJ/mol)

### CCOC1CCN1

ion formed,atom,deprotonation enthalpy (kJ/mol)
CCOC1CC[N-]1,N,1610

### CC(=O)NCC(=O)Cl

ion formed,atom,deprotonation enthalpy (kJ/mol)
CC(=O)N[CH-]C(=O)Cl,C,1420
CC(=O)[N-]CC(=O)Cl,N,1448
[CH2-]C(=O)NCC(=O)Cl,C,1532

### OCCc1ccco1

ion formed,atom,deprotonation enthalpy (kJ/mol)
[O-]CCc1ccco1,O,1557

### CC1(S)OCCO1

ion formed,atom,deprotonation enthalpy (kJ/mol)
CC1([S-])OCCO1,S,1450

### C=CC1NCCN1

ion formed,atom,deprotonation enthalpy (kJ/mol)
C=CC1[N-]CCN1,N,1602

### CS(=O)(=O)c1ncco1

ion formed,atom,deprotonation enthalpy (kJ/mol)
[CH2-]S(=O)(=O)c1ncco1,C,1491

### C#CCC=CCCl

ion formed,atom,deprotonation enthalpy (kJ/mol)
[C-]#CCC=CCCl,C,1570